**Tautomeric equilibria, calculated (isolated molecules, 298.15 K, from a machine-learned potential, ±0.4 kcal/mol)**

| tautomer A | tautomer B | ΔH (A to B) (kcal/mol) | ΔG (A to B) (kcal/mol) |
| --- | --- | --- | --- |
| NC(=O)c1ccccc1S | NC(=O)C1C=CC=CC1=S | 26.6 | 26.4 |
| NC(=O)c1ccccc1S | N=C(O)c1ccccc1S | 13.1 | 13.2 |
| NC(=O)c1ccccc1S | N=C(O)C1=CC=CCC1=S | 37.6 | 37.5 |
| NC(=O)c1ccccc1S | NC(=O)C1=CC=CCC1=S | 25.0 | 24.8 |
| Nc1ccccc1C=O | N=C1CC=CC=C1C=O | 31.8 | 31.1 |
| Nc1ccccc1C=O | N=C1C=CC=CC1C=O | 35.6 | 34.7 |
| Nc1ccccc1O | N=C1CC=CC=C1O | 21.1 | 20.8 |
| Nc1ccccc1O | NC1=CC=CCC1=O | 14.4 | 13.8 |
| Nc1ccccc1O | NC1=CCC=CC1=O | 13.6 | 13.4 |
| Nc1ccccc1O | N=C1CCC=CC1=O | 20.2 | 19.9 |